# Conformers (computed, gas phase, atoms numbered as in the SMILES, hydrogens last, machine-learned potential, ±0.004 eV)

## O=C(CCO)OC(=O)Cc1ccncc1

conformer: shape, energy above the lowest (eV)
1: O1-C2-C3-C4 -9°; C2-C3-C4-O5 63°; C3-C4-O5-H20 -68°; O1-C2-O6-C7 -19°; C2-O6-C7-O8 137°; hydrogen bond O5-H···O1 2.18 Å, 0.000
2: O1-C2-C3-C4 -4°; C2-C3-C4-O5 64°; C3-C4-O5-H20 -68°; O1-C2-O6-C7 19°; C2-O6-C7-O8 -138°; hydrogen bond O5-H···O1 2.23 Å, 0.006
3: O1-C2-C3-C4 4°; C2-C3-C4-O5 -63°; C3-C4-O5-H20 67°; O1-C2-O6-C7 25°; C2-O6-C7-O8 34°; hydrogen bond O5-H···O1 2.22 Å, 0.047
4: O1-C2-C3-C4 -139°; C2-C3-C4-O5 -79°; C3-C4-O5-H20 60°; O1-C2-O6-C7 17°; C2-O6-C7-O8 -140°, 0.062
5: O1-C2-C3-C4 -2°; C2-C3-C4-O5 63°; C3-C4-O5-H20 -69°; O1-C2-O6-C7 25°; C2-O6-C7-O8 37°; hydrogen bond O5-H···O1 2.24 Å, 0.075

## O=C(CCc1ccccc1)OC(=O)CC1CCC1

1: O1-C2-C3-C4 -34°; C2-C3-C4-C5 -64°; C3-C4-C5-C6 107°; O1-C2-O11-C12 11°; C2-O11-C12-O13 -134°, 0.000
2: O1-C2-C3-C4 -38°; C2-C3-C4-C5 -65°; C3-C4-C5-C6 95°; O1-C2-O11-C12 8°; C2-O11-C12-O13 -117°, 0.004
3: O1-C2-C3-C4 56°; C2-C3-C4-C5 55°; C3-C4-C5-C6 62°; O1-C2-O11-C12 -17°; C2-O11-C12-O13 142°, 0.045
4: O1-C2-C3-C4 -43°; C2-C3-C4-C5 -70°; C3-C4-C5-C6 91°; O1-C2-O11-C12 -147°; C2-O11-C12-O13 21°, 0.053
5: O1-C2-C3-C4 56°; C2-C3-C4-C5 52°; C3-C4-C5-C6 63°; O1-C2-O11-C12 -10°; C2-O11-C12-O13 110°, 0.059

## O=C(CCl)OC(=O)CC(F)(F)F

1: O1-C2-C3-Cl4 138°; O1-C2-O5-C6 140°; C2-O5-C6-O7 -19°; O5-C6-C8-C9 176°; C6-C8-C9-F10 -61°, 0.000
2: O1-C2-C3-Cl4 138°; O1-C2-O5-C6 136°; C2-O5-C6-O7 -11°; O5-C6-C8-C9 -83°; C6-C8-C9-F10 -177°, 0.027
3: O1-C2-C3-Cl4 3°; O1-C2-O5-C6 13°; C2-O5-C6-O7 -135°; O5-C6-C8-C9 53°; C6-C8-C9-F10 -69°, 0.027
4: O1-C2-C3-Cl4 108°; O1-C2-O5-C6 -14°; C2-O5-C6-O7 141°; O5-C6-C8-C9 -158°; C6-C8-C9-F10 176°, 0.069
5: O1-C2-C3-Cl4 113°; O1-C2-O5-C6 10°; C2-O5-C6-O7 -131°; O5-C6-C8-C9 51°; C6-C8-C9-F10 51°, 0.069

## O=C(CCl)OC(=O)C[C@@H]1CO1

1: O1-C2-C3-Cl4 -6°; O1-C2-O5-C6 -21°; C2-O5-C6-O7 139°; O5-C6-C8-C9 -55°; C6-C8-C9-C10 142°, 0.000
2: O1-C2-C3-Cl4 -137°; O1-C2-O5-C6 -139°; C2-O5-C6-O7 15°; O5-C6-C8-C9 77°; C6-C8-C9-C10 -89°, 0.032
3: O1-C2-C3-Cl4 138°; O1-C2-O5-C6 140°; C2-O5-C6-O7 -18°; O5-C6-C8-C9 -173°; C6-C8-C9-C10 152°, 0.035
4: O1-C2-C3-Cl4 -137°; O1-C2-O5-C6 -140°; C2-O5-C6-O7 18°; O5-C6-C8-C9 61°; C6-C8-C9-C10 147°, 0.039
5: O1-C2-C3-Cl4 137°; O1-C2-O5-C6 140°; C2-O5-C6-O7 -15°; O5-C6-C8-C9 66°; C6-C8-C9-C10 -91°, 0.057